Computed reaction enthalpies from bond strengths (gas phase, 298.15 K, bond dissociation enthalpies in kJ/mol, from a machine-learned potential, ±2 kJ/mol)

C[Si](C)(C)COCOCCCl + N -> NCCCl + C[Si](C)(C)COCO: ΔH 3.0 kJ/mol
  broken: C-O in C[Si](C)(C)COCOCCCl 353.5, N-H in N 448.6
  formed: C-N in NCCCl 360.5, O-H in C[Si](C)(C)COCO 438.6

Clc1ccc(COCOCC2CCC2)cc1 + [H][H] -> c1ccc(COCOCC2CCC2)cc1 + Cl: ΔH -63.1 kJ/mol
  broken: C-Cl in Clc1ccc(COCOCC2CCC2)cc1 404.4, H-H in [H][H] 435.4
  formed: C-H in c1ccc(COCOCC2CCC2)cc1 471.8, Cl-H in Cl 431.1

FCOCOCc1ccc(Cl)cc1 + Cl -> ClCOCOCc1ccc(Cl)cc1 + F: ΔH -1.6 kJ/mol
  broken: C-F in FCOCOCc1ccc(Cl)cc1 485.0, Cl-H in Cl 431.1
  formed: C-Cl in ClCOCOCc1ccc(Cl)cc1 347.4, F-H in F 570.3

N#CCCOCOCCN + [H][H] -> COCOCCN + CC#N: ΔH -39.4 kJ/mol
  broken: C-C in N#CCCOCOCCN 339.6, H-H in [H][H] 435.4
  formed: C-H in COCOCCN 411.3, C-H in CC#N 403.1